Geometry (calculated, isolated molecules, Å, at the energy minimum)

35
C11H16ClFN4O2
C 1.123 1.485 1.508
H -1.568 -3.322 0.813
H -1.886 -2.216 -0.524
O -0.637 -0.625 -5.627
H -1.293 0.250 1.961
C -1.553 -2.275 0.511
C -1.050 0.695 0.996
C -0.385 -0.491 -3.513
H 1.297 -1.475 2.319
N 2.208 2.450 1.452
H -0.692 2.609 2.023
H 0.333 -2.945 2.373
H 1.150 1.032 2.502
Cl 1.766 -1.373 -2.137
C -0.074 -0.227 0.222
H -2.276 -1.742 1.129
N 0.202 -0.925 -4.595
H 0.538 -2.263 0.060
H 2.151 2.920 0.552
N -1.773 0.009 -5.193
C 1.322 0.420 0.433
H -0.389 -1.415 2.840
N -0.477 -0.177 -1.189
H 2.096 -0.303 0.677
C -1.623 0.091 -3.911
F -2.526 0.646 -3.152
H 1.632 0.922 -0.487
O 1.898 3.499 2.389
H -0.269 2.593 0.307
C -0.151 -1.700 0.692
C 0.179 -0.610 -2.165
C -0.287 1.995 1.223
C 0.303 -1.882 2.138
H -1.978 0.819 0.443
H 2.690 3.531 2.930
SMILES: CC(C)[C@@]1(/N=C(\Cl)c2nonc2F)CC[C@H](NO)C1

42
C13H25N3O
H 0.995 2.231 -3.624
H -0.462 1.890 0.438
C 0.771 0.176 -3.009
H -2.086 1.983 3.096
H 0.297 -1.973 -2.848
N -0.482 1.278 2.454
H 0.459 1.617 2.617
H -3.959 -0.300 1.076
N 0.497 -0.521 -0.722
H 1.074 -0.549 2.566
H 0.962 -2.808 1.528
H -1.371 -1.950 0.331
H 2.610 -2.384 1.991
O -1.286 2.428 2.754
C 0.669 -1.232 -3.540
C 2.543 0.263 1.230
N -3.185 0.475 2.908
C -1.152 -1.104 0.980
C 1.789 -2.128 1.321
H -1.165 -1.418 2.024
C -0.632 0.991 1.036
C 0.478 1.323 -3.940
H -0.591 1.538 -3.978
H 2.524 -1.009 -2.367
H 2.262 1.313 1.332
H 2.113 -2.295 0.296
C 2.015 -0.649 -3.249
H 0.008 1.394 -1.360
H 3.372 0.069 1.911
C 0.383 0.393 -1.592
C 0.152 -0.321 0.676
H -2.627 -0.300 3.242
H 2.902 0.117 0.211
H 2.642 -0.361 -4.080
C 1.376 -0.675 1.524
H -3.643 1.431 1.122
C -3.259 0.460 1.441
H 0.373 -1.343 -4.573
C -1.934 0.204 0.747
H -2.130 0.288 -0.324
H -4.109 0.372 3.304
H 0.807 1.087 -4.951
SMILES: CC(C)[C@@]1(/N=C/C2(C)CC2)C[C@@H](CN)[C@H]1NO

36
C12H21FN2
C 1.538 1.440 -1.048
C 1.287 -2.509 0.794
N -0.114 -0.793 0.539
C -0.055 1.624 0.757
H -1.479 1.419 2.378
C -0.403 1.512 2.230
H -0.068 2.401 2.765
C 1.440 1.700 0.451
C 0.246 0.721 -1.446
C 2.769 -2.762 0.851
C -2.048 0.338 -0.304
H 0.661 -2.777 1.634
H 1.696 -4.607 0.230
N 0.908 -1.328 0.081
H -3.477 -0.912 -1.339
H -0.517 2.526 0.347
H -3.801 1.474 -0.814
H -1.909 -1.682 -1.103
C -0.523 0.457 -0.148
H 1.975 0.920 0.995
H 1.886 2.660 0.708
H 3.154 -3.212 1.753
H -2.640 2.394 0.133
F 1.600 2.667 -1.724
H 0.072 0.642 2.680
C 1.909 -3.588 -0.050
H 1.963 -3.392 -1.110
C -2.402 -0.737 -1.328
H -2.421 0.008 0.669
H 3.398 -2.015 0.392
H -0.327 1.403 -2.073
C -2.737 1.651 -0.657
H 0.433 -0.191 -2.006
H -2.106 -0.429 -2.332
H -2.339 2.081 -1.577
H 2.434 0.893 -1.329
SMILES: CC(C)[C@@]1(/N=N/C2CC2)C[C@@H](F)C[C@@H]1C

49
C17H25N7
H -2.359 4.055 2.362
H 0.453 0.121 3.594
H 1.192 1.701 0.033
N 1.152 -0.323 -2.296
H -1.420 -0.035 -3.324
C 0.215 3.555 0.463
N -0.588 -1.707 -5.697
C -0.986 -1.035 -3.254
H -1.802 -1.752 -3.152
H 1.569 -2.285 2.092
C -1.487 2.122 2.039
C 0.823 -0.327 2.670
H -3.047 -0.594 3.448
C -1.570 3.506 1.859
H -1.489 -0.055 4.025
N -1.521 -0.697 2.047
C -0.270 -0.060 1.593
C 1.022 -1.821 2.916
H 2.109 1.410 2.344
H 1.624 -1.967 3.813
C -0.454 1.440 1.396
H 0.188 -2.166 -1.863
H 2.828 -0.240 -3.537
C 1.201 -1.291 -4.450
C 2.042 -0.948 -3.272
H 0.867 4.142 -0.170
H -2.169 -0.701 1.268
H 0.074 -2.338 3.043
N 0.165 -0.674 0.346
C -0.059 -1.104 -2.040
N 0.453 -1.895 -6.457
C -0.164 -1.336 -4.457
H -3.475 1.424 2.276
H -0.962 0.498 -0.958
H 1.633 -0.216 -1.411
C 2.167 0.324 2.360
H 0.313 -1.659 0.536
C -2.545 1.419 2.852
H -2.746 1.978 3.768
C 0.400 2.188 0.582
N 1.545 -1.646 -5.705
N -0.750 4.228 1.101
H 2.548 -0.016 1.397
C -0.736 -0.557 -0.797
H 2.888 0.040 3.126
C -2.163 -0.021 3.170
H 2.453 -1.736 -6.124
H -1.687 -1.092 -0.666
H 2.525 -1.858 -2.887
SMILES: CC(C)[C@@]1(NC[C@H]2Cc3nn[nH]c3CN2)NCCc2cnccc21

34
C10H22N2
C 0.484 0.300 0.558
H 0.269 2.383 0.811
C 1.083 1.701 0.549
C -1.522 -0.893 -0.825
H -0.948 0.190 -2.617
H 2.545 2.912 1.587
H 0.200 -1.065 -2.128
H -1.350 1.177 -0.196
H -0.314 -2.545 -0.096
H -1.904 -2.413 0.680
N 1.367 -0.813 0.293
C -0.858 -0.815 -2.200
H 1.571 -2.038 1.835
H -1.779 -3.022 -0.966
H 1.932 3.108 -0.864
C 1.582 2.076 -0.843
N 2.121 -1.305 1.406
H 2.035 -0.565 -0.422
C -3.018 -0.606 -0.974
H -3.186 0.368 -1.436
H 3.052 1.248 1.342
C -0.940 0.204 0.060
H 0.794 1.964 -1.587
H -3.511 -0.611 -0.001
H -1.329 -1.511 -2.896
C 2.194 1.880 1.580
H -0.904 0.809 2.219
H 2.243 -0.582 2.105
H 1.849 1.636 2.585
C -1.361 -2.303 -0.259
H -0.695 -0.976 1.919
H -3.492 -1.364 -1.600
H 2.422 1.446 -1.142
C -0.632 0.027 1.524
SMILES: CC(C)[C@@]1(NN)C[C@@H]1C(C)(C)C

34
C10H22N2
H 1.660 -1.316 -0.998
C -1.402 -1.049 -2.602
H -0.507 2.341 -1.770
H 0.263 -1.951 1.075
C -1.608 0.920 -0.061
H 0.891 -2.492 -2.067
C -0.440 0.508 -0.911
C 0.193 0.115 1.774
C -0.445 -0.924 -1.421
H -0.828 -1.552 -0.618
C -0.261 -1.342 1.810
H 0.195 1.910 0.598
H 2.185 -0.319 1.019
N 0.000 1.477 -1.894
H -1.071 -0.418 -3.425
H -2.288 0.128 0.221
H 1.315 -0.903 -2.682
H 2.073 1.191 1.931
H -0.043 -1.756 2.796
C 1.718 0.160 1.881
H -1.445 -2.082 -2.950
N 1.387 1.817 -1.838
C -0.225 0.907 0.541
H -2.083 1.875 -0.241
C 0.939 -1.434 -1.807
H 1.732 1.689 -0.889
H -1.501 0.791 2.950
H 1.887 1.160 -2.421
C -0.411 0.834 2.984
H -0.115 1.883 3.004
H 2.057 -0.356 2.780
H -0.079 0.368 3.913
H -1.335 -1.438 1.644
H -2.410 -0.741 -2.324
SMILES: CC(C)[C@@]1(NN)C[C@H]1C(C)(C)C